**Calculated vibrations (isolated molecules, harmonic)**

CN(C)[C@H](/N=N/[C@H]1CCCCN1)C1(F)CC1, C11H21FN4:

Frequencies (harmonic, cm-1): 12, 52, 55, 62, 78, 85, 139, 167, 227, 234, 243, 253, 272, 289, 319, 328, 352, 395, 413, 437, 457, 465, 513, 518, 544, 607, 656, 763, 794, 804, 827, 859, 864, 893, 927, 938, 953, 960, 979, 994, 1030, 1047, 1056, 1074, 1077, 1080, 1083, 1093, 1111, 1124, 1143, 1164, 1187, 1195, 1197, 1243, 1250, 1268, 1288, 1306, 1330, 1334, 1344, 1362, 1371, 1375, 1379, 1388, 1396, 1421, 1445, 1453, 1473, 1475, 1489, 1490, 1492, 1496, 1502, 1506, 1510, 1514, 1526, 1613, 2966, 2983, 3021, 3023, 3026, 3030, 3032, 3045, 3074, 3078, 3080, 3087, 3087, 3097, 3122, 3143, 3152, 3154, 3245, 3256, 3494
Zero-point energy: 853.1 kJ/mol
Entropy at 298.15 K (vibrations below 60 cm^-1 counted as 60): 544.8 J/(mol K)
Rotational constants (GHz): 0.978, 0.270, 0.231

CC(=O)[C@]1(C)CCCC[C@@H](/N=N/c2cnn[nH]2)C1, C12H19N5O:

Frequencies (harmonic, cm-1): 27, 37, 49, 61, 93, 109, 118, 135, 168, 207, 217, 247, 272, 286, 320, 328, 352, 369, 378, 399, 449, 471, 517, 529, 569, 587, 611, 625, 693, 718, 731, 787, 808, 832, 863, 867, 878, 923, 959, 972, 976, 983, 996, 1013, 1043, 1068, 1078, 1082, 1084, 1119, 1120, 1130, 1134, 1158, 1193, 1216, 1220, 1253, 1262, 1294, 1308, 1314, 1326, 1340, 1345, 1368, 1377, 1388, 1394, 1397, 1400, 1409, 1417, 1465, 1474, 1479, 1487, 1490, 1493, 1500, 1506, 1507, 1513, 1551, 1596, 1758, 3015, 3023, 3026, 3030, 3032, 3040, 3050, 3056, 3068, 3072, 3077, 3082, 3095, 3108, 3119, 3127, 3163, 3288, 3662
Zero-point energy: 823.7 kJ/mol
Entropy at 298.15 K (vibrations below 60 cm^-1 counted as 60): 558.5 J/(mol K)
Rotational constants (GHz): 0.783, 0.209, 0.184

COC(=O)[C@H](O)Cc1ccc(OC)cc1, C11H14O4:

Frequencies (harmonic, cm-1): 26, 46, 57, 78, 107, 122, 156, 175, 197, 236, 259, 285, 333, 362, 373, 398, 408, 427, 471, 504, 524, 589, 646, 654, 720, 737, 813, 829, 830, 852, 910, 934, 960, 976, 1000, 1032, 1042, 1083, 1114, 1136, 1183, 1186, 1197, 1212, 1217, 1220, 1237, 1259, 1290, 1294, 1326, 1335, 1354, 1383, 1453, 1459, 1478, 1480, 1493, 1497, 1506, 1508, 1518, 1556, 1629, 1665, 1790, 3021, 3034, 3060, 3067, 3089, 3111, 3152, 3157, 3173, 3184, 3191, 3203, 3220, 3743
Zero-point energy: 625.2 kJ/mol
Entropy at 298.15 K (vibrations below 60 cm^-1 counted as 60): 511.6 J/(mol K)
Rotational constants (GHz): 1.047, 0.352, 0.313